**Computed conformers (gas phase, atoms numbered as in the SMILES, hydrogens last, ±0.4 kJ/mol)**

NC[C@@H]1[C@@H]2CNCC[C@H]2CN[C@]1(CO)S(=O)(=O)CC(=O)O

conformer: shape | energy above the lowest (kJ/mol)
- 1: H22-N1-C2-C3 -63°; N1-C2-C3-C4 -130°; N11-C12-C13-O14 -43°; C12-C13-O14-H41 39°; N11-C12-S15-O16 -46°; C2 on C3 axial; C5 on C4 equatorial; C8 on C9 equatorial; C13 on C12 axial; S15 on C12 equatorial; C3 on C4 equatorial; C10 on C9 equatorial; hydrogen bond N1-H···O17 2.27 Å; hydrogen bond O14-H···N11 2.18 Å; hydrogen bond O21-H···O17 1.82 Å | 0.00
- 2: H22-N1-C2-C3 177°; N1-C2-C3-C4 -109°; N11-C12-C13-O14 -36°; C12-C13-O14-H41 -59°; N11-C12-S15-O16 90°; C2 on C3 axial; C5 on C4 equatorial; C8 on C9 equatorial; C13 on C12 axial; S15 on C12 equatorial; C3 on C4 equatorial; C10 on C9 equatorial; hydrogen bond O14-H···O16 2.02 Å | 3.82
- 3: H22-N1-C2-C3 150°; N1-C2-C3-C4 -169°; N11-C12-C13-O14 88°; C12-C13-O14-H41 81°; N11-C12-S15-O16 158°; hydrogen bond O14-H···N1 2.04 Å | 14.57
- 4: H22-N1-C2-C3 -96°; N1-C2-C3-C4 -169°; N11-C12-C13-O14 -31°; C12-C13-O14-H41 -97°; N11-C12-S15-O16 162°; hydrogen bond N11-H···O14 2.02 Å; hydrogen bond O14-H···O20 1.84 Å | 18.82
- 5: H22-N1-C2-C3 -55°; N1-C2-C3-C4 85°; N11-C12-C13-O14 -48°; C12-C13-O14-H41 57°; N11-C12-S15-O16 -107°; hydrogen bond N11-H···O17 2.04 Å | 27.16

NC[C@@H]1[C@H]2CNCC[C@H]2CN[C@@]1(CO)S(=O)(=O)CC(=O)O

- 1: H22-N1-C2-C3 -76°; N1-C2-C3-C4 -82°; N11-C12-C13-O14 154°; C12-C13-O14-H41 -87°; N11-C12-S15-O16 54°; hydrogen bond N1-H···O20 2.15 Å; hydrogen bond O14-H···O17 2.30 Å | 0.00
- 2: H22-N1-C2-C3 157°; N1-C2-C3-C4 56°; N11-C12-C13-O14 51°; C12-C13-O14-H41 -73°; N11-C12-S15-O16 120°; hydrogen bond N11-H···O17 2.23 Å | 7.00
- 3: H22-N1-C2-C3 175°; N1-C2-C3-C4 -67°; N11-C12-C13-O14 51°; C12-C13-O14-H41 86°; N11-C12-S15-O16 93°; hydrogen bond O14-H···O17 2.24 Å | 7.60
- 4: H22-N1-C2-C3 99°; N1-C2-C3-C4 58°; N11-C12-C13-O14 31°; C12-C13-O14-H41 68°; N11-C12-S15-O16 -68°; hydrogen bond N11-H···O14 2.10 Å; hydrogen bond O14-H···O16 2.02 Å | 14.29
- 5: H22-N1-C2-C3 163°; N1-C2-C3-C4 50°; N11-C12-C13-O14 -65°; C12-C13-O14-H41 -79°; N11-C12-S15-O16 -71°; hydrogen bond O14-H···N1 1.90 Å; hydrogen bond O21-H···O17 1.83 Å | 20.56

NC[C@@H]1[C@@H]2OCOC[C@@H]2[C@@H]1S(=O)(=O)c1ccccc1

- 1: H20-N1-C2-C3 78°; N1-C2-C3-C4 -62°; C9-C10-S11-O12 177°; C10-S11-C14-C15 -106°; C3 on C4 axial; C10 on C9 axial | 0.00
- 2: H20-N1-C2-C3 48°; N1-C2-C3-C4 -70°; C9-C10-S11-O12 -177°; C10-S11-C14-C15 -96° | 0.47
- 3: H20-N1-C2-C3 50°; N1-C2-C3-C4 -69°; C9-C10-S11-O12 -71°; C10-S11-C14-C15 100° | 1.31
- 4: H20-N1-C2-C3 -65°; N1-C2-C3-C4 -180°; C9-C10-S11-O12 175°; C10-S11-C14-C15 -108°; C3 on C4 axial; C10 on C9 axial; hydrogen bond N1-H···O12 2.25 Å | 1.42
- 5: H20-N1-C2-C3 169°; N1-C2-C3-C4 -174°; C9-C10-S11-O12 74°; C10-S11-C14-C15 104°; hydrogen bond N1-H···O13 2.17 Å | 6.19